**Computed isomers of C14H15N3O4S (isolated molecules, 298.15 K, ±1.3 kJ/mol)**

| isomer | enthalpy above the lowest of these (kJ/mol) |
| --- | --- |
| COC(=O)O[C@@H](/C(=C(/S)c1ncco1)C1CC1)c1ccn[nH]1 | 0.0 |
| COC(=O)O[C@@H](/C(=C(\S)c1ncco1)C1CC1)c1ccn[nH]1 | 14.7 |